## Calculated geometry (gas phase, Å, at the energy minimum)

### C1C[C@@H]2CC[C@@H]3CNC[C@@H]3C[C@H]2C1, C12H21N

34
C12H21N
C 2.81 -1.74 0.43
C 2.63 -0.58 -0.57
C 1.14 -0.55 -0.88
C 0.64 0.74 -1.49
C -0.85 0.72 -1.84
C -1.84 1.00 -0.70
C -1.55 2.34 0.00
N -0.88 1.95 1.24
C -1.68 0.83 1.73
C -1.91 -0.03 0.48
C -0.97 -1.23 0.42
C 0.52 -0.92 0.47
C 1.39 -2.10 0.90
H 3.44 -1.43 1.27
H 3.31 -2.60 -0.03
H 3.24 -0.70 -1.47
H 2.91 0.37 -0.11
H 0.91 -1.37 -1.58
H 1.20 0.94 -2.41
H 0.85 1.57 -0.81
H -1.05 1.47 -2.60
H -1.10 -0.24 -2.30
H -2.82 1.05 -1.16
H -2.50 2.87 0.19
H -0.92 3.00 -0.59
H -0.86 2.71 1.91
H -2.64 1.16 2.14
H -1.14 0.29 2.51
H -2.92 -0.43 0.51
H -1.18 -1.83 -0.47
H -1.22 -1.87 1.28
H 0.69 -0.08 1.15
H 1.33 -2.29 1.97
H 1.04 -3.00 0.39

Rotational constants (GHz): 1.387, 0.628, 0.550

### C1C[C@@H]2CC[C@@H]3CNC[C@H]3C[C@@H]2C1, C12H21N

34
C12H21N
C 1.86 1.18 -2.29
C 0.90 1.88 -1.34
C -0.40 1.09 -1.52
C -1.49 1.39 -0.48
C -1.12 1.25 1.00
C -0.98 -0.18 1.47
C -0.59 -0.33 2.94
N 0.17 -1.59 3.04
C 0.22 -2.20 1.70
C 0.08 -1.02 0.76
C -0.27 -1.41 -0.67
C 0.06 -0.38 -1.75
C 1.58 -0.29 -2.01
H 1.60 1.43 -3.33
H 2.91 1.45 -2.14
H 1.28 1.78 -0.32
H 0.77 2.95 -1.54
H -0.82 1.42 -2.47
H -2.36 0.75 -0.69
H -1.82 2.41 -0.65
H -1.89 1.75 1.59
H -0.18 1.78 1.20
H -1.94 -0.69 1.31
H -1.47 -0.34 3.59
H 0.04 0.51 3.25
H -0.23 -2.21 3.72
H 1.15 -2.75 1.56
H -0.61 -2.90 1.52
H 1.03 -0.46 0.77
H 0.26 -2.33 -0.93
H -1.34 -1.66 -0.70
H -0.43 -0.73 -2.66
H 2.12 -0.59 -1.11
H 1.89 -0.96 -2.81

Rotational constants (GHz): 1.396, 0.594, 0.503

### C1C[C@@H]2CC[C@@H]3CNCO[C@@H]3O[C@@H]2CCN1, C12H22N2O2

38
C12H22N2O2
C -2.40 1.69 -0.96
C -1.28 1.26 -0.02
C -1.42 -0.17 0.49
C -0.87 -0.34 1.91
C 0.56 0.12 2.11
C 1.64 -0.82 1.57
C 3.03 -0.18 1.69
N 3.24 0.90 0.73
C 2.91 0.48 -0.59
O 1.59 -0.07 -0.72
C 1.46 -1.21 0.11
O 0.30 -1.92 -0.16
C -0.96 -1.30 -0.46
C -1.02 -0.96 -1.94
C -2.33 -0.31 -2.39
N -2.27 1.15 -2.31
H -2.39 2.78 -1.06
H -3.36 1.41 -0.49
H -1.31 1.93 0.84
H -0.31 1.41 -0.51
H -2.50 -0.34 0.58
H -1.51 0.24 2.58
H -0.97 -1.39 2.22
H 0.75 0.25 3.18
H 0.68 1.11 1.67
H 1.61 -1.75 2.15
H 3.20 0.20 2.70
H 3.79 -0.94 1.51
H 2.69 1.71 0.99
H 3.63 -0.29 -0.90
H 2.95 1.32 -1.28
H 2.27 -1.91 -0.14
H -1.64 -2.13 -0.28
H -0.88 -1.90 -2.48
H -0.20 -0.30 -2.21
H -2.51 -0.56 -3.43
H -3.18 -0.72 -1.81
H -2.99 1.54 -2.89

Rotational constants (GHz): 0.949, 0.395, 0.379

### C1C[C@@H]2CC[C@@H]3CNCO[C@H]3O[C@@H]2CCN1, C12H22N2O2

38
C12H22N2O2
C -2.89 -0.38 -2.17
C -2.55 -0.83 -0.75
C -1.06 -0.75 -0.36
C -0.85 -1.52 0.94
C 0.61 -1.88 1.26
C 1.61 -0.79 0.88
C 3.02 -1.10 1.38
N 3.97 -0.03 1.06
C 3.45 1.24 1.47
O 2.16 1.54 0.96
C 1.22 0.58 1.41
O -0.05 1.00 1.06
C -0.47 0.69 -0.27
C -1.38 1.84 -0.66
C -1.85 1.82 -2.11
N -3.07 1.05 -2.29
H -2.11 -0.76 -2.85
H -3.83 -0.85 -2.46
H -3.16 -0.27 -0.04
H -2.84 -1.87 -0.66
H -0.51 -1.27 -1.15
H -1.42 -2.45 0.89
H -1.28 -0.94 1.76
H 0.88 -2.79 0.72
H 0.70 -2.11 2.32
H 1.66 -0.71 -0.21
H 3.38 -2.04 0.96
H 3.01 -1.21 2.47
H 4.13 -0.02 0.06
H 3.42 1.26 2.56
H 4.10 2.04 1.11
H 1.23 0.57 2.51
H 0.41 0.75 -0.92
H -2.25 1.88 -0.00
H -0.80 2.75 -0.49
H -1.03 1.45 -2.75
H -2.07 2.84 -2.42
H -3.46 1.26 -3.20

Rotational constants (GHz): 1.107, 0.328, 0.280

### C1C[C@@H]2CC[C@H]3CNCO[C@@H]3O[C@@H]2CCN1, C12H22N2O2

38
C12H22N2O2
C 1.35 2.76 1.92
C 0.53 2.63 0.63
C 0.43 1.23 0.01
C -0.65 1.24 -1.08
C -0.43 0.25 -2.22
C -0.65 -1.21 -1.85
C -0.33 -2.16 -3.00
N -0.62 -3.55 -2.59
C -0.70 -3.69 -1.16
O 0.32 -2.97 -0.48
C 0.19 -1.58 -0.63
O -0.43 -1.03 0.50
C 0.23 0.11 1.06
C -0.60 0.49 2.28
C 0.20 1.16 3.38
N 0.52 2.55 3.10
H 1.74 3.77 1.98
H 2.21 2.08 1.89
H 0.95 3.28 -0.13
H -0.47 3.01 0.85
H 1.39 1.03 -0.48
H -1.63 1.08 -0.62
H -0.67 2.24 -1.51
H 0.58 0.38 -2.61
H -1.11 0.50 -3.04
H -1.69 -1.34 -1.56
H -0.93 -1.90 -3.87
H 0.72 -2.04 -3.27
H 0.10 -4.16 -2.94
H -0.56 -4.73 -0.89
H -1.67 -3.36 -0.80
H 1.21 -1.19 -0.72
H 1.21 -0.22 1.41
H -1.45 1.12 1.99
H -1.01 -0.44 2.67
H -0.38 1.15 4.30
H 1.11 0.56 3.56
H 0.99 2.95 3.91

Rotational constants (GHz): 1.255, 0.305, 0.262

### C1C[C@@H]2CC[C@@H]3CSCC[C@@]23CO1, C11H18OS

31
C11H18OS
C 0.36 2.48 1.07
C 0.64 1.29 1.97
C 0.80 0.01 1.16
C 2.13 -0.09 0.37
C 1.80 -0.85 -0.94
C 0.34 -1.28 -0.77
C -0.45 -1.59 -2.03
S -2.09 -2.23 -1.61
C -2.65 -0.96 -0.44
C -1.64 -0.63 0.65
C -0.29 -0.18 0.10
C -0.44 1.14 -0.66
O -0.74 2.22 0.21
H 0.08 3.36 1.66
H 1.24 2.73 0.47
H 1.53 1.48 2.57
H -0.20 1.18 2.67
H 0.74 -0.85 1.84
H 2.89 -0.61 0.95
H 2.53 0.90 0.15
H 2.45 -1.70 -1.11
H 1.91 -0.19 -1.81
H 0.33 -2.19 -0.16
H -0.53 -0.71 -2.68
H 0.03 -2.38 -2.61
H -2.94 -0.07 -0.99
H -3.55 -1.38 -0.00
H -1.48 -1.52 1.27
H -2.06 0.15 1.29
H -1.25 1.11 -1.39
H 0.48 1.37 -1.22

Rotational constants (GHz): 1.250, 0.589, 0.484